**Geometry and vibrations (computed, isolated molecules, Å, at the energy minimum)**

O=C(CBr)CB(O)O, C3H6BBrO3

Harmonic vibrations (cm^-1): 21, 52, 100, 165, 200, 332, 353, 431, 468, 537, 568, 615, 702, 743, 799, 864, 882, 925, 1034, 1079, 1105, 1131, 1190, 1232, 1315, 1376, 1446, 1466, 1469, 1744, 3029, 3106, 3128, 3194, 3732, 3852
Zero-point energy: 63.4 kcal/mol
Entropy at 298.15 K (vibrations below 60 cm^-1 counted as 60): 400.9 J/(mol K)
Rotational constants (GHz): 2.173, 0.734, 0.620

14
O=C(CBr)CB(O)O C3H6BBrO3
O 0.40 1.83 -0.05
B 0.98 -0.89 0.95
H -2.31 0.78 -1.23
O 2.08 -0.11 1.04
H 1.87 0.81 0.81
C -0.45 -0.30 0.58
C -1.28 1.02 -1.48
H -0.90 0.03 1.53
H -1.19 1.99 -1.96
O 1.06 -2.22 1.23
H 1.95 -2.48 1.47
Br -0.71 -0.32 -2.77
H -1.10 -1.06 0.15
C -0.37 0.92 -0.28

N#Cc1ccc(-c2cccc(/C=C\C=O)c2)cc1, C16H11NO

Harmonic vibrations (cm^-1): 35, 43, 49, 72, 90, 137, 150, 173, 205, 247, 275, 298, 347, 388, 410, 428, 468, 474, 521, 544, 551, 558, 587, 654, 685, 704, 721, 745, 777, 786, 824, 855, 857, 886, 934, 936, 979, 992, 999, 1007, 1015, 1026, 1037, 1062, 1094, 1115, 1132, 1190, 1193, 1201, 1224, 1241, 1286, 1304, 1325, 1340, 1349, 1388, 1428, 1445, 1466, 1516, 1551, 1601, 1624, 1649, 1659, 1662, 1736, 2280, 2964, 3152, 3181, 3183, 3188, 3190, 3190, 3193, 3206, 3211, 3212
Zero-point energy: 139.2 kcal/mol
Entropy at 298.15 K (vibrations below 60 cm^-1 counted as 60): 520.1 J/(mol K)
Rotational constants (GHz): 0.723, 0.214, 0.169

29
N#Cc1ccc(-c2cccc(/C=C\C=O)c2)cc1 C16H11NO
C -2.80 -0.78 1.52
N -4.81 -0.87 4.38
H 0.55 -1.23 -0.61
C -3.93 -0.60 3.68
C -2.84 -0.26 2.81
C 0.43 -1.88 -3.26
C -0.72 0.40 1.12
H 0.01 1.55 2.78
O -0.16 -2.80 -3.79
H -1.87 0.97 4.27
H -1.72 -0.84 -0.33
C 2.05 2.32 -0.59
C 0.94 -0.22 -0.64
H -0.13 -1.01 -2.87
H 3.41 1.59 -2.08
C -0.78 0.91 2.42
C 0.97 2.02 0.23
C -1.74 -0.45 0.68
H 3.65 -0.93 -2.48
C 2.00 0.08 -1.49
H -3.59 -1.43 1.17
H 2.43 -2.56 -3.72
H 2.48 3.31 -0.58
H 0.56 2.78 0.88
C 2.57 -0.93 -2.40
C 1.89 -1.83 -3.13
C -1.83 0.58 3.26
C 0.41 0.74 0.22
C 2.57 1.35 -1.44